Bond lengths and angles of N#CC/C=C\C=N\c1ccccc1 (calculated, isolated molecules, atoms numbered as in the SMILES, hydrogens last)

bond: length (Å)
N1#C2: 1.156
C2-C3: 1.466
C3-C4: 1.505
C4=C5: 1.340
C5-C6: 1.454
C6=N7: 1.279
N7-C8: 1.410
C8:C9: 1.395
C9:C10: 1.388
C10:C11: 1.392
C11:C12: 1.390
C12:C13: 1.390
C13:C8: 1.397
C3-H14: 1.091
C3-H15: 1.087
C4-H16: 1.082
C5-H17: 1.082
C6-H18: 1.092
C9-H19: 1.081
C10-H20: 1.081
C11-H21: 1.080
C12-H22: 1.081
C13-H23: 1.082

angle: value (degrees)
N1-C2-C3: 179.1
C2-C3-C4: 111.2
C3-C4-C5: 126.2
C4-C5-C6: 126.0
C5-C6-N7: 119.8
C6-N7-C8: 117.8
N7-C8-C9: 117.8
N7-C8-C13: 122.5
C9-C8-C13: 119.6
C8-C9-C10: 120.1
C9-C10-C11: 120.3
C10-C11-C12: 119.7
C11-C12-C13: 120.3
C12-C13-C8: 120.0